# Bond dissociation enthalpies (computed, gas phase, 298.15 K, from a machine-learned potential, ±0.6 kcal/mol)

## O=[N+]([O-])c1cscn1

bond: radicals formed; bond dissociation enthalpy (kcal/mol)
C-N: O=[N+][O-] + [c]1cscn1; 70.7
C-H: O=[N+]([O-])c1cs[c]n1 + hydrogen atom, [H]; 112.9
C-H: O=[N+]([O-])c1[c]scn1 + hydrogen atom, [H]; 121.1

## COC(=O)c1cccc(NC(=O)CC(N)=O)c1

C-C: [CH2]C(=O)Nc1cccc(C(=O)OC)c1 + N[C]=O; 86.1
C-C: COC(=O)c1cccc(N[C]=O)c1 + [CH2]C(N)=O; 86.7
C-O: methyl radical, [CH3] + NC(=O)CC(=O)Nc1cccc(C([O])=O)c1; 87.4
C-N: COC(=O)c1cccc([NH])c1 + NC(=O)C[C]=O; 87.4
C-H: COC(=O)c1cccc(NC(=O)[CH]C(N)=O)c1 + hydrogen atom, [H]; 92.7
C-H: [CH2]OC(=O)c1cccc(NC(=O)CC(N)=O)c1 + hydrogen atom, [H]; 99.1
N-H: COC(=O)c1cccc([N]C(=O)CC(N)=O)c1 + hydrogen atom, [H]; 99.1
C-O: methoxy radical, C[O] + NC(=O)CC(=O)Nc1cccc([C]=O)c1; 100.5
C-N: COC(=O)c1cccc(NC(=O)C[C]=O)c1 + amino radical, [NH2]; 102.0
C-C: CO[C]=O + NC(=O)CC(=O)Nc1c[c]ccc1; 107.7
C-H: COC(=O)c1c[c]cc(NC(=O)CC(N)=O)c1 + hydrogen atom, [H]; 112.8
C-N: COC(=O)c1c[c]ccc1 + [NH]C(=O)CC(N)=O; 113.1
C-H: COC(=O)c1cc[c]c(NC(=O)CC(N)=O)c1 + hydrogen atom, [H]; 113.4
C-H: COC(=O)c1[c]ccc(NC(=O)CC(N)=O)c1 + hydrogen atom, [H]; 114.3
N-H: COC(=O)c1cccc(NC(=O)CC([NH])=O)c1 + hydrogen atom, [H]; 114.5
C-H: COC(=O)c1[c]c(NC(=O)CC(N)=O)ccc1 + hydrogen atom, [H]; 114.6